Calculated reaction enthalpies from bond strengths (isolated molecules, 298.15 K, bond dissociation enthalpies in kJ/mol, machine-learned potential, ±2 kJ/mol)

O=C(C=CC1CO1)CCCl + water, O → OCCCl + O=CC=CC1CO1: ΔH 69.2 kJ/mol
  broken: C-C in O=C(C=CC1CO1)CCCl 351.4, O-H in water, O 496.4
  formed: C-O in OCCCl 396.9, C-H in O=CC=CC1CO1 381.7